**Computed conformers (gas phase, atoms numbered as in the SMILES, hydrogens last, ±0.4 kJ/mol)**

c1cnn(CN[C@@H]2CC[C@@H]3CC[C@@H]3C2)c1:

| conformer | shape | energy above the lowest (kJ/mol) |
| --- | --- | --- |
| 1 | N3-N4-C5-N6 95°; N4-C5-N6-C7 -53°; C5-N6-C7-C8 -67° | 0.0 |
| 2 | N3-N4-C5-N6 -129°; N4-C5-N6-C7 85°; C5-N6-C7-C8 -77° | 6.4 |
| 3 | N3-N4-C5-N6 63°; N4-C5-N6-C7 56°; C5-N6-C7-C8 -162° | 8.2 |
| 4 | N3-N4-C5-N6 73°; N4-C5-N6-C7 -169°; C5-N6-C7-C8 -73° | 9.9 |
| 5 | N3-N4-C5-N6 94°; N4-C5-N6-C7 175°; C5-N6-C7-C8 -175° | 12.5 |

c1cnn(CN[C@@H]2CC[C@@H]3CC[C@H]3C2)c1:

| conformer | shape | energy above the lowest (kJ/mol) |
| --- | --- | --- |
| 1 | N3-N4-C5-N6 -63°; N4-C5-N6-C7 -53°; C5-N6-C7-C8 -68°; N6 on C7 axial; C11 on C10 equatorial; C12 on C13 equatorial | 0.0 |
| 2 | N3-N4-C5-N6 63°; N4-C5-N6-C7 56°; C5-N6-C7-C8 -172° | 12.4 |
| 3 | N3-N4-C5-N6 72°; N4-C5-N6-C7 -168°; C5-N6-C7-C8 -68°; N6 on C7 axial; C11 on C10 equatorial; C12 on C13 equatorial | 12.4 |
| 4 | N3-N4-C5-N6 -91°; N4-C5-N6-C7 58°; C5-N6-C7-C8 -174° | 16.3 |
| 5 | N3-N4-C5-N6 63°; N4-C5-N6-C7 91°; C5-N6-C7-C8 -75°; N6 on C7 axial; C11 on C10 equatorial; C12 on C13 equatorial | 18.0 |

c1cnn(CN[C@@H]2CC[C@H]3CC[C@@H]3C2)c1:

| conformer | shape | energy above the lowest (kJ/mol) |
| --- | --- | --- |
| 1 | N3-N4-C5-N6 63°; N4-C5-N6-C7 54°; C5-N6-C7-C8 -168°; N6 on C7 equatorial; C11 on C10 equatorial; C12 on C13 equatorial | 0.0 |
| 2 | N3-N4-C5-N6 96°; N4-C5-N6-C7 -53°; C5-N6-C7-C8 -67°; N6 on C7 equatorial; C11 on C10 equatorial; C12 on C13 equatorial | 4.2 |
| 3 | N3-N4-C5-N6 69°; N4-C5-N6-C7 60°; C5-N6-C7-C8 -89°; N6 on C7 equatorial; C11 on C10 equatorial; C12 on C13 equatorial | 4.3 |
| 4 | N3-N4-C5-N6 137°; N4-C5-N6-C7 -89°; C5-N6-C7-C8 -168°; N6 on C7 equatorial; C11 on C10 equatorial; C12 on C13 equatorial | 9.9 |
| 5 | N3-N4-C5-N6 117°; N4-C5-N6-C7 -68°; C5-N6-C7-C8 -64°; N6 on C7 equatorial; C11 on C10 equatorial; C12 on C13 equatorial | 10.7 |

c1cnn(CN[C@@H]2CC[C@H]3CC[C@H]3C2)c1:

| conformer | shape | energy above the lowest (kJ/mol) |
| --- | --- | --- |
| 1 | N3-N4-C5-N6 63°; N4-C5-N6-C7 54°; C5-N6-C7-C8 -170° | 0.0 |
| 2 | N3-N4-C5-N6 -64°; N4-C5-N6-C7 -54°; C5-N6-C7-C8 -72° | 0.2 |
| 3 | N3-N4-C5-N6 69°; N4-C5-N6-C7 59°; C5-N6-C7-C8 -87° | 4.2 |
| 4 | N3-N4-C5-N6 118°; N4-C5-N6-C7 -72°; C5-N6-C7-C8 -70° | 10.2 |
| 5 | N3-N4-C5-N6 -71°; N4-C5-N6-C7 166°; C5-N6-C7-C8 -169° | 14.2 |

CCCBc1ccc(C)cc1:

| conformer | shape | energy above the lowest (kJ/mol) |
| --- | --- | --- |
| 1 | C1-C2-C3-B4 65°; C2-C3-B4-C5 -153°; C3-B4-C5-C6 -178° | 0.0 |
| 2 | C1-C2-C3-B4 -66°; C2-C3-B4-C5 149°; C3-B4-C5-C6 -6° | 0.1 |
| 3 | C1-C2-C3-B4 180°; C2-C3-B4-C5 180°; C3-B4-C5-C6 0° | 0.9 |
| 4 | C1-C2-C3-B4 -179°; C2-C3-B4-C5 -92°; C3-B4-C5-C6 -4° | 2.1 |
| 5 | C1-C2-C3-B4 61°; C2-C3-B4-C5 78°; C3-B4-C5-C6 5° | 5.1 |

OCCc1ncc(C#Cc2cnnnc2)nn1:

| conformer | shape | energy above the lowest (kJ/mol) |
| --- | --- | --- |
| 1 | H18-O1-C2-C3 -68°; O1-C2-C3-C4 67°; C2-C3-C4-N5 168°; hydrogen bond O1-H···N17 2.16 Å | 0.0 |
| 2 | H18-O1-C2-C3 -172°; O1-C2-C3-C4 60°; C2-C3-C4-N5 -119° | 8.6 |
| 3 | H18-O1-C2-C3 -178°; O1-C2-C3-C4 -178°; C2-C3-C4-N5 85° | 11.2 |